Distorted molecules: computed positions (Å) and forces (eV/Å, ±0.009); atoms in the order of the SMILES, hydrogens last

# OCC/N=C\S

Energy above the relaxed shape: 0.239 eV

13
positions, forces
O 1.326 0.110 -2.120 0.034 0.055 -0.131
C 1.327 0.874 -0.934 0.171 -0.875 0.474
C 0.640 0.071 0.195 -2.542 5.125 -0.918
N -0.757 -0.138 -0.268 0.687 -0.478 0.201
C -1.581 -0.600 0.573 -0.014 -0.018 0.012
S -1.208 -0.933 2.271 -0.008 -0.054 0.000
H 0.407 -0.132 -2.276 -0.004 0.007 0.005
H 0.854 1.846 -1.097 -0.151 -0.123 0.224
H 2.367 1.039 -0.660 0.068 0.056 -0.093
H 0.590 0.753 1.091 0.240 -0.797 -0.454
H 1.108 -0.796 0.398 1.580 -2.987 0.648
H -2.597 -0.822 0.266 -0.049 0.097 0.026
H -2.438 -1.348 2.581 -0.011 -0.006 0.005

Bond to hydrogen, length, relaxed length, force on H away from its neighbour:
O1–H7 0.963 0.963 0.001
C2–H8 1.093 1.093 -0.077
C2–H9 1.088 1.088 0.050
C3–H10 1.127 1.096 -0.854
C3–H11 1.006 1.093 3.440
C5–H12 1.084 1.084 0.019
S6–H13 1.335 1.335 0.013

# FC(F)(F)c1ccc[nH]1

Energy above the relaxed shape: 1.079 eV

13
positions, forces
F -1.526 -1.521 1.638 0.123 -1.302 1.703
C -1.559 -0.913 0.517 0.596 -0.721 -3.682
F -1.983 -1.885 -0.484 0.815 1.763 1.950
F -2.498 -0.003 0.563 -1.074 0.642 -0.062
C -0.251 -0.271 0.115 -6.664 0.101 1.397
C 0.908 -0.762 -0.037 7.332 -4.598 -0.869
C 1.781 0.335 -0.402 1.365 -0.994 -0.577
C 0.997 1.462 -0.447 0.687 -2.297 0.388
N -0.244 1.040 -0.117 -2.438 4.510 -0.032
H 1.262 -1.900 0.054 -1.077 2.935 -0.190
H 2.848 0.207 -0.707 -1.229 0.387 0.518
H 1.248 2.452 -0.602 0.210 1.618 -0.374
H -1.021 1.756 0.009 1.353 -2.045 -0.172

Bond to hydrogen, length, relaxed length, force on H away from its neighbour:
C6–H10 1.195 1.075 -3.128
C7–H11 1.117 1.075 -1.360
C8–H12 1.033 1.075 1.658
N9–H13 1.064 1.003 -2.384

# N#CCC(=O)C(=O)CC#N

Energy above the relaxed shape: 7.486 eV

14
positions, forces
N -3.402 -2.430 -0.395 7.255 1.030 0.057
C -2.181 -2.199 -0.400 -12.280 -1.305 -0.102
C -0.916 -1.762 -0.464 5.286 4.393 -3.390
C -0.492 -0.273 -0.216 -11.808 -0.489 5.918
O -1.596 0.368 0.441 6.173 -1.833 -3.626
C 0.796 0.227 -0.122 3.221 3.215 -0.778
O 1.747 -0.433 -0.517 -0.756 0.931 0.830
C 0.777 1.805 0.417 6.040 -4.096 0.995
C 2.296 2.278 0.385 -44.768 -9.726 -10.036
N 3.207 2.480 0.618 41.455 9.270 9.997
H -0.380 -2.364 0.160 2.456 -1.604 1.177
H -0.506 -1.651 -1.506 -0.276 -1.936 0.313
H -0.016 2.285 0.018 -1.851 2.035 -1.784
H 0.586 1.686 1.470 -0.148 0.116 0.429

Bond to hydrogen, length, relaxed length, force on H away from its neighbour:
C3–H11 1.019 1.091 2.959
C3–H12 1.125 1.091 -0.581
C8–H13 1.009 1.090 3.128
C8–H14 1.077 1.091 0.433

# C=C[C@@H](S)C[C@@H](C=C)S(C)(=O)=O

Energy above the relaxed shape: 0.422 eV

26
positions, forces
C -1.472 0.255 -3.027 -1.522 -0.366 -0.910
C -0.695 1.005 -2.285 1.048 1.328 1.261
C 0.611 0.530 -1.645 -1.181 1.455 0.099
S 2.014 1.446 -2.343 0.096 0.089 0.045
C 0.570 0.679 -0.101 -0.467 -1.603 -1.490
C -0.551 -0.218 0.470 2.620 -0.537 1.089
C -0.258 -1.713 0.482 -2.671 1.707 0.453
C 0.872 -2.255 0.180 2.867 -2.862 -0.699
S -0.915 0.310 2.137 -1.922 -2.470 1.254
C 0.565 0.067 3.083 -0.156 -0.827 0.005
O -1.953 -0.599 2.670 1.760 1.289 -0.829
O -1.190 1.696 2.085 -0.196 1.507 -0.028
H -2.426 0.610 -3.465 0.818 -0.120 0.394
H -1.227 -0.772 -3.229 0.135 -0.271 -0.079
H -0.967 2.055 -2.050 0.154 -0.681 -0.229
H 0.744 -0.476 -1.945 0.371 -1.084 -0.160
H 1.642 2.641 -1.853 0.053 -0.098 -0.061
H 0.394 1.695 0.117 -0.352 1.205 0.397
H 1.553 0.425 0.254 0.285 -0.236 0.427
H -1.461 -0.040 -0.013 -1.493 0.371 -0.824
H -1.127 -2.301 0.771 0.288 -0.045 -0.031
H 1.779 -1.744 -0.132 -0.296 0.290 0.092
H 1.018 -3.372 0.202 -0.392 1.295 0.068
H 0.828 -1.010 2.985 -0.055 0.821 0.218
H 1.338 0.713 2.669 -0.019 -0.052 0.242
H 0.294 0.320 4.128 0.226 -0.103 -0.709

Bond to hydrogen, length, relaxed length, force on H away from its neighbour:
C1–H13 1.108 1.080 -0.898
C1–H14 1.075 1.082 0.305
C2–H15 1.110 1.085 -0.731
C3–H16 1.058 1.090 1.123
S4–H17 1.344 1.339 -0.124
C5–H18 1.054 1.091 1.303
C5–H19 1.076 1.090 0.457
C6–H20 1.046 1.095 1.743
C7–H21 1.088 1.082 -0.214
C8–H22 1.087 1.081 -0.137
C8–H23 1.127 1.080 -1.333
C10–H24 1.113 1.086 -0.827
C10–H25 1.089 1.085 -0.136
C10–H26 1.109 1.086 -0.747

# C=CC(=O)CC(=O)c1ccc([N+](=O)[O-])cc1

Energy above the relaxed shape: 10.525 eV

25
positions, forces
C 0.740 -3.611 1.651 5.281 1.112 -2.286
C 2.150 -2.841 1.239 -16.855 -4.432 -6.868
C 1.867 -1.932 0.184 2.399 3.132 -3.889
O 2.710 -1.030 -0.149 -1.898 -2.263 1.353
C 0.591 -1.927 -0.905 4.577 -9.923 3.518
C -0.447 -1.370 -0.316 -8.141 2.129 0.968
O -1.425 -2.075 -0.076 -0.522 -0.198 1.213
C -0.670 0.082 -0.318 3.426 2.160 -0.477
C -1.837 0.701 0.091 0.441 -2.764 -1.464
C -1.921 2.038 0.021 -10.795 -1.313 5.319
C -1.015 2.877 -0.157 13.033 4.537 -3.304
N -0.890 4.305 -0.053 -11.532 2.619 1.901
O -2.164 4.829 0.308 3.680 -2.230 0.029
O -0.204 5.096 -0.555 4.412 0.576 -1.329
C 0.363 2.489 -0.601 -4.871 -8.622 0.520
C 0.465 0.889 -0.770 -8.507 7.523 3.671
H -0.204 -3.759 0.947 2.328 0.644 1.669
H 1.067 -4.313 2.426 -1.192 0.170 0.071
H 2.799 -2.670 1.819 9.175 1.788 8.077
H 0.978 -1.540 -1.659 3.474 4.287 -6.196
H 0.350 -3.028 -1.377 0.379 2.345 1.898
H -2.717 0.087 0.221 0.091 0.084 0.524
H -2.985 2.390 0.632 3.004 -0.348 -2.349
H 1.139 3.044 -0.935 2.012 2.060 -0.633
H 1.262 0.434 -0.973 6.603 -3.074 -1.934

Bond to hydrogen, length, relaxed length, force on H away from its neighbour:
C1–H17 1.187 1.081 -2.922
C1–H18 1.096 1.080 -0.414
C2–H19 0.887 1.082 12.339
C5–H20 0.932 1.088 8.238
C5–H21 1.222 1.087 -2.921
C9–H22 1.081 1.080 -0.059
C10–H23 1.276 1.078 -3.724
C15–H24 1.011 1.079 2.885
C16–H25 0.940 1.081 7.505

# Cc1ccc([C@H]2C=C[C@H](N)C=C2)cc1

Energy above the relaxed shape: 0.455 eV

29
positions, forces
C -0.161 -3.664 -3.086 -0.008 0.030 -0.012
C -0.161 -2.380 -2.304 -0.132 0.390 -0.644
C -0.352 -1.155 -2.936 -0.008 -0.870 -0.347
C -0.317 0.036 -2.215 -0.869 0.448 -5.150
C -0.110 0.032 -0.952 1.409 -0.147 8.618
C -0.056 1.323 -0.045 -0.140 -0.370 -1.034
C -1.186 1.371 0.942 0.051 -0.183 -0.181
C -1.015 1.490 2.259 -0.017 -0.002 0.020
C 0.320 1.646 2.927 -0.003 -0.012 0.023
N 0.426 2.867 3.741 0.019 0.040 -0.055
C 1.444 1.637 1.937 -0.011 -0.008 0.046
C 1.277 1.508 0.621 -0.074 -0.210 -0.232
C 0.092 -1.195 -0.204 -0.295 0.299 -1.740
C 0.058 -2.380 -0.925 0.115 0.241 0.772
H -0.767 -3.575 -3.986 0.010 0.001 0.011
H 0.851 -3.929 -3.392 0.006 -0.014 0.011
H -0.552 -4.486 -2.490 -0.008 -0.013 0.012
H -0.533 -1.127 -4.003 0.007 -0.035 0.009
H -0.467 0.978 -2.727 -0.022 -0.008 -0.132
H -0.195 2.137 -0.766 0.002 0.188 0.084
H -2.185 1.281 0.534 -0.017 0.007 0.005
H -1.883 1.506 2.911 0.015 0.006 -0.013
H 0.467 0.815 3.625 0.004 -0.004 -0.004
H 0.202 3.669 3.162 0.015 -0.032 0.025
H -0.256 2.847 4.488 -0.029 -0.003 0.020
H 2.435 1.771 2.351 0.003 0.017 -0.008
H 2.141 1.515 -0.032 0.006 0.011 0.013
H 0.263 -1.216 0.865 -0.038 0.280 -0.112
H 0.201 -3.323 -0.411 0.005 -0.046 -0.006

Bond to hydrogen, length, relaxed length, force on H away from its neighbour:
C1–H15 1.089 1.089 -0.015
C1–H16 1.090 1.090 0.006
C1–H17 1.088 1.088 0.019
C3–H18 1.083 1.083 -0.011
C4–H19 1.083 1.083 0.059
C6–H20 1.096 1.096 0.084
C7–H21 1.083 1.083 0.013
C8–H22 1.086 1.086 -0.020
C9–H23 1.095 1.095 0.001
N10–H24 1.014 1.014 -0.043
N10–H25 1.012 1.012 0.034
C11–H26 1.082 1.082 0.002
C12–H27 1.083 1.083 -0.003
C13–H28 1.083 1.083 -0.122
C14–H29 1.083 1.083 0.038

# CC(=O)/C=C/C=C\C=C/C=O

Energy above the relaxed shape: 0.280 eV

21
positions, forces
C 1.488 2.989 -1.329 -0.129 -0.185 0.077
C 0.476 2.507 -2.338 -0.953 -0.705 -0.651
O 0.287 3.105 -3.381 0.191 0.259 -0.007
C -0.354 1.259 -2.116 4.200 1.095 5.268
C -0.168 0.537 -0.940 -0.911 0.448 -1.978
C -0.952 -0.657 -0.713 0.084 0.013 0.119
C -0.896 -1.460 0.374 -0.028 -0.077 0.029
C -0.025 -1.261 1.512 -0.022 -0.011 -0.008
C 0.048 -2.047 2.607 0.003 0.002 0.000
C -0.754 -3.252 2.840 -0.029 0.033 -0.076
O -0.647 -3.921 3.846 0.013 -0.036 0.058
H 2.255 2.232 -1.167 0.012 -0.001 0.010
H 1.009 3.190 -0.370 0.012 -0.004 -0.007
H 1.947 3.899 -1.703 -0.037 -0.028 -0.036
H -1.005 1.004 -2.826 -2.436 -0.970 -2.647
H 0.546 0.839 -0.186 -0.006 0.159 -0.200
H -1.649 -0.919 -1.501 0.005 -0.003 0.020
H -1.554 -2.318 0.385 0.000 -0.001 0.008
H 0.630 -0.399 1.484 0.008 -0.001 0.004
H 0.741 -1.804 3.402 -0.001 0.004 -0.001
H -1.476 -3.543 2.061 0.022 0.008 0.019

Bond to hydrogen, length, relaxed length, force on H away from its neighbour:
C1–H12 1.090 1.090 0.011
C1–H13 1.091 1.091 -0.012
C1–H14 1.086 1.086 -0.027
C4–H15 0.996 1.083 3.726
C5–H16 1.081 1.081 -0.099
C6–H17 1.084 1.084 -0.017
C7–H18 1.081 1.081 0.001
C8–H19 1.083 1.083 0.004
C9–H20 1.082 1.082 0.000
C10–H21 1.101 1.101 -0.030

# C=C[C@@H](OC(=O)CN)[C@H]1CO1

Energy above the relaxed shape: 9.872 eV

22
positions, forces
C 2.573 1.545 -0.926 -25.039 -8.781 25.038
C 1.956 0.232 -0.650 0.644 5.183 -0.401
C 0.891 -0.150 0.428 4.011 -0.019 0.718
O -0.383 -0.462 -0.209 1.541 3.583 1.286
C -1.040 0.824 -0.332 -3.354 -3.636 -0.431
O -0.737 1.889 0.091 0.525 -0.197 -0.257
C -2.520 0.361 -0.999 2.554 -1.218 6.857
N -3.427 1.386 -1.012 1.267 5.073 -3.573
C 1.581 -1.495 1.137 -7.802 6.782 -0.879
C 0.335 -2.287 1.736 3.494 0.057 6.364
O 1.146 -2.624 0.796 4.743 -7.667 -7.862
H 2.295 2.240 -0.129 0.380 0.341 -0.781
H 3.106 1.640 -1.457 22.135 4.084 -22.253
H 2.175 -0.517 -1.347 0.238 -1.283 -0.865
H 0.899 0.727 1.269 -0.603 -2.239 -2.042
H -2.174 0.051 -1.860 0.883 -1.509 -4.828
H -2.797 -0.615 -0.390 0.253 2.153 -1.038
H -2.747 2.262 -1.531 -2.870 -2.930 1.326
H -3.493 1.889 -0.161 -0.265 -0.184 1.460
H 2.228 -1.231 1.820 4.201 0.561 3.177
H -0.532 -2.431 1.354 -6.375 0.804 -1.508
H 0.577 -2.979 2.565 -0.562 1.044 0.490

Bond to hydrogen, length, relaxed length, force on H away from its neighbour:
C1–H12 1.093 1.082 -0.449
C1–H13 0.758 1.079 31.651
C2–H14 1.046 1.084 1.544
C3–H15 1.215 1.091 -3.033
C7–H16 0.978 1.090 5.039
C7–H17 1.183 1.091 -2.369
N8–H18 1.224 1.012 -4.252
N8–H19 0.991 1.012 1.178
C9–H20 0.977 1.085 5.154
C10–H21 0.958 1.081 6.248
C10–H22 1.107 1.081 -0.409